Calculated isomers (isolated molecules, 298.15 K)

C4H7FO2 (±0.7 kJ/mol)

| isomer | enthalpy above the lowest of these (kJ/mol) |
| --- | --- |
| COC/C(O)=C/F | 0 |
| COC/C(O)=C\F | 5 |

C7H12FN (±0.8 kJ/mol)

| isomer | enthalpy above the lowest of these (kJ/mol) |
| --- | --- |
| NC/C=C(/CF)C1CC1 | 0 |
| NC/C=C(\CF)C1CC1 | 1 |

C8H18N2OSi (±0.9 kJ/mol)

| isomer | enthalpy above the lowest of these (kJ/mol) |
| --- | --- |
| CN(/C=C/[Si](C)(C)C)CC(N)=O | 0 |
| CN(/C=C\[Si](C)(C)C)CC(N)=O | 22 |

C5H8F3NO3 (±2 kJ/mol)

| isomer | enthalpy above the lowest of these (kJ/mol) |
| --- | --- |
| O=C(NCC(F)(F)F)OCCO | 0 |
| COCOC(=O)NCC(F)(F)F | 28 |
| COCNC(=O)OCC(F)(F)F | 40 |
| O=CN(CCO)COC(F)(F)F | 55 |
| COCN(C=O)COC(F)(F)F | 90 |
| COCC(=N)OCOC(F)(F)F | 134 |

C8H11NO2 (±0.9 kJ/mol)

| isomer | enthalpy above the lowest of these (kJ/mol) |
| --- | --- |
| N#CCC[C@H](CC=O)[C@H]1CO1 | 0 |
| N#CCC[C@H](CC=O)[C@@H]1CO1 | 1 |

C8H12O4 (±0.9 kJ/mol)

| isomer | enthalpy above the lowest of these (kJ/mol) |
| --- | --- |
| C=C(CO/C=C/COC)C(=O)O | 0 |
| C=C(CO/C=C\COC)C(=O)O | 5 |

C6H6O7S (±3 kJ/mol)

| isomer | enthalpy above the lowest of these (kJ/mol) |
| --- | --- |
| COC(=O)c1ccc(OS(=O)(=O)O)o1 | 0 |
| CC(=O)Oc1ccc(OS(=O)(=O)O)o1 | 9 |

C7H14N2O2 (±2 kJ/mol)

| isomer | enthalpy above the lowest of these (kJ/mol) |
| --- | --- |
| CC(=O)N[C@H]1CCC[C@@H](N)O1 | 0 |
| CC(=O)N[C@H]1CCNC[C@H]1O | 11 |
| CN(C)[C@H]1C[C@@H](C(N)=O)CO1 | 67 |
| CC(C)(C)C/C(=N\O)C(N)=O | 120 |
| COCNC(=O)NC1CCC1 | 122 |
| CN(C)COCOCCC#N | 201 |
| CCCC(=O)O/N=C/N(C)C | 213 |
| CC/C=N/OC(=O)CN(C)C | 253 |
| NC[C@H]1CCCC[C@@H]1[N+](=O)[O-] | 275 |
| CN(C)N1CCO[C@H](C=O)C1 | 279 |
| C[C@H]1[C@@H](C)CCN[C@@H]1[N+](=O)[O-] | 284 |
| CC(C)(C)C/N=C/C[N+](=O)[O-] | 352 |